**Bond strengths of CC(=O)SCS(C)=O (calculated, gas phase, 298.15 K, some bonds left out, ±0.02 eV)**

{"bond": "C-C", "radicals_formed": "[CH3] + CS(=O)CS[C]=O", "bond_dissociation_enthalpy_ev": 3.682}
{"bond": "C-S", "radicals_formed": "C[C]=O + CS(=O)C[S]", "bond_dissociation_enthalpy_ev": 3.286}
{"bond": "C-S", "radicals_formed": "CC(=O)[S] + [CH2]S(C)=O", "bond_dissociation_enthalpy_ev": 3.336}
{"bond": "C-S", "radicals_formed": "[CH2]SC(C)=O + C[S]=O", "bond_dissociation_enthalpy_ev": 2.071}
{"bond": "C-S", "radicals_formed": "CC(=O)SC[S]=O + [CH3]", "bond_dissociation_enthalpy_ev": 2.410}
{"bond": "C-H", "radicals_formed": "[CH2]C(=O)SCS(C)=O + [H]", "bond_dissociation_enthalpy_ev": 4.235}
{"bond": "C-H", "radicals_formed": "CC(=O)S[CH]S(C)=O + [H]", "bond_dissociation_enthalpy_ev": 4.129}